Calculated proton affinities of CN(C)CNc1ccccc1 (isolated molecules, 298.15 K, ±0.5 kcal/mol)

ion formed,atom,proton affinity (kcal/mol)
C[NH+](C)CNc1ccccc1,N,231.4
CN(C)C[NH2+]c1ccccc1,N,223.2